## Computed molecules in contact (gas phase, best geometry found, against the relaxed molecules far apart, ±0.4 kJ/mol)

pair,energy gained on contact (kJ/mol),closest contact
CS[C@@H]1C=C1[SiH3] with c1ccncc1,21,H···H 2.55 Å
CCO[SiH3] with C#N,22,O···H 2.04 Å
CC/C=C/N with CNC,22,H···N 2.14 Å
S=CC[C@@H]1CO1 with Br,25,O···H 1.82 Å
CCO with CN(C)C,34,H···N 1.88 Å
O=NCCCO with CN(C)C,35,H···N 1.86 Å
O=C[N+](=O)[O-] with COC,37,C···O 2.53 Å
CP(C)/C=C/N with O=c1cccc[nH]1,47,H···O 1.95 Å